## Isomers of C12H20, computed (gas phase, 298.15 K, machine-learned potential, ±0.01 eV)

isomer,relative enthalpy (eV)
C#C[C@@H]1CC[C@H](C(C)(C)C)CC1,0.006
C#C[C@@H]1CC[C@@H](C(C)(C)C)CC1,0.000